Computed electron affinities of radicals (gas phase, 298.15 K, from a machine-learned potential, ±0.02 eV)

radical: anion, electron affinity (eV)
O=C[CH]C#CCC(=O)O: O=C[CH-]C#CCC(=O)O, 2.859
O=CCC#C[CH]C(=O)O: O=CCC#C[CH-]C(=O)O, 2.303
[O]C(=O)CC#CCC=O: O=CCC#CCC(=O)[O-], 3.805
O=C[CH]C#CCCl: O=C[CH-]C#CCCl, 2.413
[O]CC#CC[N+](=O)[O-]: O=[N+]([O-])CC#CC[O-], 2.488